Computed reaction enthalpies from bond strengths (gas phase, 298.15 K, bond dissociation enthalpies in kJ/mol, ±2 kJ/mol)

N#CCNc1nnns1 + OO -> OCNc1nnns1 + N#CO: ΔH -219 kJ/mol
  broken: C-C in N#CCNc1nnns1 448, O-O in OO 210
  formed: C-O in OCNc1nnns1 385, C-O in N#CO 492